Computed bonds broken and formed (gas phase, 298.15 K, bond dissociation enthalpies in kcal/mol, ±0.7 kcal/mol)

CC(=O)ONC(=S)Nc1ccc([N+](=O)[O-])cc1 + OO -> O=[N+]([O-])c1ccc(O)cc1 + CC(=O)ONC(=S)NO: ΔH -24.2 kcal/mol
  broken: C-N in CC(=O)ONC(=S)Nc1ccc([N+](=O)[O-])cc1 95.8, O-O in OO 50.1
  formed: C-O in O=[N+]([O-])c1ccc(O)cc1 112.9, N-O in CC(=O)ONC(=S)NO 57.2